Tautomers (calculated, gas phase, 298.15 K, machine-learned potential, ±1.7 kJ/mol)

tautomer A: tautomer B | ΔH (A to B) (kJ/mol) | ΔG (A to B) (kJ/mol) | B at equilibrium (%)
CC(=O)C1=COCC1=S: CC(=O)c1cocc1S | -26 | -27 | >99
C=C(O)c1cocc1S: CC(=O)c1cocc1S | -55 | -57 | >99
C=C(O)C1=COCC1=S: CC(=O)c1cocc1S | -71 | -74 | >99
CC(C)C1=COCC1=O: CC(C)c1cocc1O | 27 | 27 | <1
CN(C)C1=COCC1=S: CN(C)c1cocc1S | -22 | -24 | >99
COC1=COCC1=O: COc1cocc1O | 10 | 10 | 2